Vibrations (computed, isolated molecules, harmonic):

**CC(=O)C/C=C\[C@H](C=O)CC#N, C9H11NO2**

Harmonic vibrations (cm^-1): 28, 45, 66, 80, 84, 129, 141, 164, 190, 249, 276, 333, 366, 391, 458, 470, 522, 564, 650, 689, 730, 832, 842, 872, 896, 961, 979, 995, 1013, 1034, 1055, 1098, 1138, 1194, 1199, 1231, 1270, 1286, 1308, 1358, 1367, 1398, 1401, 1430, 1470, 1472, 1474, 1486, 1706, 1770, 1776, 2296, 2996, 3021, 3044, 3074, 3080, 3097, 3114, 3126, 3146, 3167, 3179
Zero-point energy: 4.977 eV
Entropy at 298.15 K (vibrations below 60 cm^-1 counted as 60): 484.1 J/(mol K)
Rotational constants (GHz): 1.145, 0.643, 0.484

**CC(=O)C/C=C/[C@H](C=O)CN, C8H13NO2**

Harmonic vibrations (cm^-1): 8, 28, 62, 87, 89, 102, 152, 196, 240, 250, 288, 313, 350, 397, 463, 481, 518, 612, 741, 783, 805, 852, 873, 879, 938, 960, 969, 1007, 1036, 1055, 1102, 1135, 1149, 1187, 1200, 1214, 1254, 1318, 1329, 1334, 1358, 1384, 1400, 1412, 1432, 1452, 1475, 1487, 1505, 1656, 1718, 1771, 1777, 2942, 3007, 3018, 3019, 3045, 3071, 3085, 3115, 3155, 3165, 3166, 3514, 3600
Zero-point energy: 5.485 eV
Entropy at 298.15 K (vibrations below 60 cm^-1 counted as 60): 478.6 J/(mol K)
Rotational constants (GHz): 2.342, 0.426, 0.390

**CC(=O)C/C=C\[C@H](C=O)NC(C)=O, C9H13NO3**

Harmonic vibrations (cm^-1): 40, 47, 53, 74, 82, 98, 104, 133, 163, 176, 211, 262, 306, 356, 397, 429, 467, 506, 508, 541, 613, 648, 667, 725, 738, 835, 863, 880, 974, 988, 989, 1008, 1018, 1047, 1056, 1062, 1115, 1187, 1198, 1221, 1252, 1259, 1303, 1345, 1364, 1395, 1399, 1407, 1429, 1472, 1475, 1482, 1486, 1491, 1538, 1704, 1728, 1769, 1773, 3008, 3020, 3044, 3060, 3085, 3093, 3115, 3145, 3150, 3154, 3165, 3178, 3612
Zero-point energy: 5.746 eV
Entropy at 298.15 K (vibrations below 60 cm^-1 counted as 60): 514.9 J/(mol K)
Rotational constants (GHz): 1.064, 0.520, 0.413

**CC(=O)C/C=C\[C@H](C=O)c1ccc(Cl)cc1, C13H13ClO2**

Harmonic vibrations (cm^-1): 35, 40, 45, 55, 64, 82, 123, 148, 160, 188, 220, 258, 284, 337, 360, 381, 406, 415, 469, 480, 529, 576, 624, 640, 661, 704, 733, 744, 794, 837, 838, 848, 878, 925, 957, 963, 987, 1005, 1009, 1033, 1035, 1082, 1111, 1122, 1127, 1187, 1199, 1200, 1212, 1250, 1282, 1288, 1312, 1339, 1340, 1394, 1410, 1427, 1441, 1468, 1472, 1484, 1528, 1618, 1641, 1706, 1777, 1784, 2929, 2998, 3026, 3034, 3091, 3106, 3162, 3170, 3178, 3196, 3197, 3211, 3215
Zero-point energy: 6.173 eV
Entropy at 298.15 K (vibrations below 60 cm^-1 counted as 60): 540.5 J/(mol K)
Rotational constants (GHz): 0.592, 0.363, 0.258

**CC(=O)C/C=C/[C@H](C=O)c1ccc(N)cc1, C13H15NO2**

Harmonic vibrations (cm^-1): 17, 30, 39, 46, 59, 75, 104, 143, 152, 207, 219, 269, 285, 307, 320, 355, 392, 405, 415, 452, 527, 543, 549, 608, 620, 645, 692, 740, 764, 803, 830, 838, 849, 864, 905, 924, 953, 973, 982, 995, 1024, 1034, 1047, 1089, 1099, 1140, 1146, 1177, 1201, 1209, 1251, 1262, 1271, 1302, 1310, 1330, 1342, 1360, 1373, 1396, 1414, 1471, 1472, 1480, 1488, 1557, 1632, 1657, 1675, 1717, 1771, 1775, 2935, 3033, 3040, 3053, 3112, 3116, 3144, 3155, 3164, 3165, 3169, 3182, 3185, 3570, 3673
Zero-point energy: 6.885 eV
Entropy at 298.15 K (vibrations below 60 cm^-1 counted as 60): 549.3 J/(mol K)
Rotational constants (GHz): 1.132, 0.210, 0.194

**CC(=O)C/C=C\[C@H](C=O)c1ccc(N)cc1, C13H15NO2**

Harmonic vibrations (cm^-1): 33, 44, 51, 71, 84, 102, 116, 148, 158, 197, 217, 255, 287, 314, 374, 380, 399, 418, 429, 449, 520, 540, 610, 614, 633, 653, 699, 723, 745, 772, 834, 838, 845, 848, 855, 929, 956, 966, 977, 990, 1010, 1030, 1034, 1072, 1092, 1102, 1144, 1188, 1200, 1214, 1225, 1256, 1284, 1294, 1307, 1346, 1361, 1368, 1396, 1412, 1433, 1453, 1472, 1475, 1487, 1556, 1631, 1656, 1674, 1701, 1775, 1776, 2928, 3017, 3025, 3040, 3066, 3112, 3159, 3162, 3167, 3169, 3182, 3184, 3185, 3567, 3670
Zero-point energy: 6.889 eV
Entropy at 298.15 K (vibrations below 60 cm^-1 counted as 60): 536.6 J/(mol K)
Rotational constants (GHz): 0.617, 0.475, 0.326